Bond strengths of CC(C)c1cccc(C=CCC(F)(F)F)c1 (calculated, gas phase, 298.15 K, machine-learned potential, ±0.03 eV)

| bond | radicals formed | bond dissociation enthalpy (eV) |
| --- | --- | --- |
| C-C | [CH3] + C[CH]c1cccc(C=CCC(F)(F)F)c1 | 3.319 |
| C-C | C[CH]C + FC(F)(F)CC=Cc1c[c]ccc1 | 4.377 |
| C-C | CC(C)c1c[c]ccc1 + [CH]=CCC(F)(F)F | 5.075 |
| C-C | [CH]=Cc1cccc(C(C)C)c1 + [CH2]C(F)(F)F | 4.507 |
| C-C | [CH2]C=Cc1cccc(C(C)C)c1 + F[C](F)F | 3.552 |
| C-F | CC(C)c1cccc(C=CC[C](F)F)c1 + [F] | 5.546 |
| C-H | [CH2]C(C)c1cccc(C=CCC(F)(F)F)c1 + [H] | 4.404 |
| C-H | C[C](C)c1cccc(C=CCC(F)(F)F)c1 + [H] | 3.777 |
| C-H | CC(C)c1[c]ccc(C=CCC(F)(F)F)c1 + [H] | 4.872 |
| C-H | CC(C)c1c[c]cc(C=CCC(F)(F)F)c1 + [H] | 4.883 |
| C-H | CC(C)c1cc[c]c(C=CCC(F)(F)F)c1 + [H] | 4.911 |
| C-H | CC(C)c1cccc([C]=CCC(F)(F)F)c1 + [H] | 4.519 |
| C-H | CC(C)c1cccc(C=[C]CC(F)(F)F)c1 + [H] | 4.760 |
| C-H | CC(C)c1cccc(C=C[CH]C(F)(F)F)c1 + [H] | 3.677 |
| C-H | CC(C)c1[c]c(C=CCC(F)(F)F)ccc1 + [H] | 4.833 |